Isomers of C7H11NO (calculated, gas phase, 298.15 K, ±0.19 kcal/mol)

isomer	relative enthalpy (kcal/mol)
NC(=O)[C@@]12CC[C@@H]1CC2	0.0
NC(=O)[C@@]12CC[C@H]1CC2	44.2